Reaction enthalpies from bond strengths (calculated, isolated molecules, 298.15 K, bond dissociation enthalpies in kcal/mol, from a machine-learned potential, ±0.5 kcal/mol):

CN(C)C1CCCC1S + Br (hydrogen bromide) -> CN(C)C1CCCC1Br + S (hydrogen sulfide): ΔH 0.6 kcal/mol
  broken: C-S in CN(C)C1CCCC1S 74.2, Br-H in Br (hydrogen bromide) 87.2
  formed: C-Br in CN(C)C1CCCC1Br 69.9, S-H in S (hydrogen sulfide) 90.9

COC(=O)C1CCCC1C + OO (hydrogen peroxide) -> O (water) + COC(=O)C1CCC(O)C1C: ΔH -65.6 kcal/mol
  broken: H-C in COC(=O)C1CCCC1C 96.9, O-O in OO (hydrogen peroxide) 50.1
  formed: H-O in O (water) 118.6, C-O in COC(=O)C1CCC(O)C1C 94.0

COC(=O)C1CCCC1C#N + Cl (hydrogen chloride) -> COC(=O)C1CCCC1Cl + C#N (hydrogen cyanide): ΔH 11.7 kcal/mol
  broken: C-C in COC(=O)C1CCCC1C#N 117.5, Cl-H in Cl (hydrogen chloride) 103.0
  formed: C-Cl in COC(=O)C1CCCC1Cl 82.5, C-H in C#N (hydrogen cyanide) 126.3

COC(=O)C1CCCC1C(=O)O + O (water) -> COC(=O)C1CCCC1O + O=CO (formic acid): ΔH 15.0 kcal/mol
  broken: C-C in COC(=O)C1CCCC1C(=O)O 89.9, O-H in O (water) 118.6
  formed: C-O in COC(=O)C1CCCC1O 95.1, C-H in O=CO (formic acid) 98.4